Conformers (calculated, isolated molecules, atoms numbered as in the SMILES, hydrogens last, from a machine-learned potential, ±0.4 kJ/mol):

OB(O)[C@@H]1NCN[C@@H]2CCCC[C@@H]21:

{"conformer": "1", "shape": "H14-O1-B2-O3 -175°; O1-B2-O3-H15 2°; O1-B2-C4-N5 16°; B2 on C4 equatorial; C9 on C8 equatorial; C12 on C13 axial; N7 on C8 axial; C4 on C13 equatorial; hydrogen bond O1-H···N5 2.24 Å", "delta_e_kj_per_mol": 0.0}
{"conformer": "2", "shape": "H14-O1-B2-O3 -178°; O1-B2-O3-H15 -176°; O1-B2-C4-N5 -165°; B2 on C4 equatorial; C9 on C8 equatorial; C12 on C13 axial; N7 on C8 axial; C4 on C13 equatorial; hydrogen bond O3-H···N5 2.23 Å", "delta_e_kj_per_mol": 9.4}
{"conformer": "3", "shape": "H14-O1-B2-O3 -1°; O1-B2-O3-H15 0°; O1-B2-C4-N5 -22°; B2 on C4 equatorial; C9 on C8 equatorial; C12 on C13 axial; N7 on C8 axial; C4 on C13 equatorial", "delta_e_kj_per_mol": 22.9}
{"conformer": "4", "shape": "H14-O1-B2-O3 2°; O1-B2-O3-H15 1°; O1-B2-C4-N5 20°", "delta_e_kj_per_mol": 39.9}

OB(O)[C@@H]1NCN[C@@H]2CCCC[C@H]21:

{"conformer": "1", "shape": "H14-O1-B2-O3 179°; O1-B2-O3-H15 1°; O1-B2-C4-N5 25°; B2 on C4 equatorial; C9 on C8 equatorial; C12 on C13 equatorial; N7 on C8 equatorial; C4 on C13 equatorial; hydrogen bond O1-H···N5 2.20 Å", "delta_e_kj_per_mol": 0.0}
{"conformer": "2", "shape": "H14-O1-B2-O3 -179°; O1-B2-O3-H15 2°; O1-B2-C4-N5 -128°; B2 on C4 equatorial; C9 on C8 equatorial; C12 on C13 equatorial; N7 on C8 equatorial; C4 on C13 equatorial", "delta_e_kj_per_mol": 1.3}
{"conformer": "3", "shape": "H14-O1-B2-O3 -179°; O1-B2-O3-H15 0°; O1-B2-C4-N5 -12°; hydrogen bond O1-H···N5 2.08 Å", "delta_e_kj_per_mol": 8.6}
{"conformer": "4", "shape": "H14-O1-B2-O3 179°; O1-B2-O3-H15 -179°; O1-B2-C4-N5 27°; B2 on C4 equatorial; C9 on C8 equatorial; C12 on C13 equatorial; N7 on C8 equatorial; C4 on C13 equatorial; hydrogen bond O1-H···N5 2.22 Å", "delta_e_kj_per_mol": 8.7}

OB(O)[C@@H]1NCN[C@H]2CCCC[C@@H]21:

{"conformer": "1", "shape": "H14-O1-B2-O3 -1°; O1-B2-O3-H15 -179°; O1-B2-C4-N5 159°; B2 on C4 axial; C9 on C8 equatorial; C12 on C13 equatorial; N7 on C8 equatorial; C4 on C13 equatorial; hydrogen bond O3-H···N5 2.12 Å", "delta_e_kj_per_mol": 0.0}
{"conformer": "2", "shape": "H14-O1-B2-O3 -180°; O1-B2-O3-H15 -1°; O1-B2-C4-N5 -23°; hydrogen bond O1-H···N5 2.15 Å", "delta_e_kj_per_mol": 28.9}
{"conformer": "3", "shape": "H14-O1-B2-O3 2°; O1-B2-O3-H15 1°; O1-B2-C4-N5 35°", "delta_e_kj_per_mol": 50.2}
{"conformer": "4", "shape": "H14-O1-B2-O3 2°; O1-B2-O3-H15 0°; O1-B2-C4-N5 -131°", "delta_e_kj_per_mol": 62.1}